## Calculated geometry (isolated molecules, Å, at the energy minimum)

49
C19H26N2O2
H -3.3398 2.5570 -2.3523
C 2.2529 -2.3805 4.8517
C -1.2919 1.7652 -5.7277
H -3.2548 1.4479 -4.8647
H -2.5191 2.9911 -4.4675
C -0.4427 1.9598 -2.9001
C 0.2740 -0.4946 0.9683
C -2.3070 1.9245 -4.6032
N -0.5283 0.5707 0.6589
C 0.5589 1.8412 -4.0458
C 0.4604 -3.9596 5.3018
C 2.4380 -3.8756 6.7105
H 0.6958 2.0273 -1.0611
C 1.0160 -2.9403 4.5495
H 0.7801 0.7793 -4.1978
H -1.8999 2.6652 -0.5066
H 1.8355 -2.1665 1.9810
N 0.8569 -0.4056 2.2309
H -0.1332 3.5031 -5.2252
H 0.7948 -5.2190 7.0007
H 0.3912 0.1968 2.8909
H -1.6840 2.1936 -6.6513
C 2.9739 -2.8436 5.9380
H 3.4972 -1.2664 3.4381
H 2.3197 -0.2953 4.3234
H -1.1193 0.7017 -5.9175
H -0.3768 1.4172 1.1834
H 3.9363 -2.4168 6.1866
C 1.1959 -4.4194 6.3940
C 0.0273 2.4273 -5.3473
C -0.9887 0.7420 -0.7106
H -0.6064 3.0277 -2.7037
H -1.6581 0.2843 -3.3983
C 2.4986 -1.2732 3.8682
C 0.1089 1.2973 -1.6264
C -2.8295 1.6104 -2.1606
O 0.4218 -2.3720 3.4632
H -2.9339 1.3351 -0.0062
H 1.4997 2.3183 -3.7604
H 0.7625 2.3042 -6.1438
C -2.2079 1.6450 -0.7577
C -1.8008 1.3655 -3.2765
H 2.9900 -4.2563 7.5576
O 0.4735 -1.4275 0.2165
H -1.2705 -0.2550 -1.0485
H -0.5000 -4.3798 5.0433
H -3.5937 0.8322 -2.2043
H 0.7870 0.4832 -1.8894
C 1.4397 -1.5673 2.7979

Structure: O=C(N[C@H]1CC[C@H]2CCCC[C@@H]2C1)N[C@H]1Cc2ccccc2O1

49
C19H26N2O2
H 0.8055 -7.2633 -0.5894
H -1.4793 4.6059 3.8974
C 2.3984 -6.1119 0.2660
H 0.7576 -2.6084 -2.7347
H -1.4789 0.5789 -2.1569
H 0.3437 2.2559 -2.2365
C -2.2062 2.3349 0.7566
C -1.5077 1.4516 -1.5041
C -2.8961 3.2304 3.0149
N 1.8599 -1.1366 -0.9926
O 3.4414 -2.8063 -0.9205
H -0.5946 3.9691 -0.7933
C 2.8036 -4.0083 -0.7398
H 2.6280 -6.8581 1.0134
H -1.7128 0.2934 0.3072
H -2.0646 2.2309 -2.0317
C 1.7465 -3.0297 -2.5791
H -2.3959 1.1877 2.5571
C 1.2528 -0.0659 -1.6215
H -2.7468 3.1560 0.2643
N 0.7987 0.9068 -0.7718
C 1.7845 -4.2161 -1.6579
H 0.9536 3.4547 -0.1317
H -3.4846 4.0384 2.5701
H 0.2545 -5.5713 -2.3188
C -0.0742 3.1344 -0.3144
C -2.2088 1.1367 -0.1873
C 1.3664 -6.3415 -0.6397
H 3.3133 -1.4856 -2.4767
H -0.9119 2.9490 3.7896
C 1.0531 -5.3899 -1.6124
H -0.2391 2.0143 1.5194
H -3.3744 2.9749 3.9615
C 3.1403 -4.9304 0.2320
H -1.2780 4.8621 1.4399
O 1.1410 -0.0108 -2.8354
H -3.9318 1.7042 1.8819
C -1.4730 3.7229 3.2565
C 2.6411 -2.0387 -1.8248
C -0.7697 4.0302 1.9394
H 2.1754 -3.2688 -3.5529
C -0.7770 2.8251 1.0046
C -2.9070 2.0291 2.0756
H 0.2586 4.3516 2.1195
C -0.0803 1.9548 -1.2805
H 0.6706 0.6331 0.1875
H 3.9408 -4.7399 0.9311
H 2.2983 -0.9512 -0.1040
H -3.2352 0.8159 -0.3768

Structure: O=C(N[C@H]1CC[C@H]2CCCC[C@@H]2C1)N[C@@H]1Cc2ccccc2O1

22
C11H10S
H -2.0064 1.5564 -0.8657
H 2.8889 -2.8433 0.6638
H 4.5348 -0.2987 -2.4407
S 2.2905 -0.0525 -1.5234
H 0.4832 -2.0026 1.1119
C 4.0640 -1.7797 -0.8835
H -3.2742 4.6979 1.6594
H -1.7216 -1.2519 1.6264
C -3.1620 3.7910 1.1198
C 1.8837 -1.1952 -0.2952
H -3.5975 0.1625 1.3874
C -2.7384 0.3390 0.7530
H -0.3001 0.4293 -0.5665
H 4.9858 -2.3388 -0.8507
C 3.8549 -0.7224 -1.7215
C -1.6660 -0.4562 0.8919
C 0.6023 -1.2150 0.3753
C 2.9352 -2.0504 -0.0678
C -2.8679 1.4918 -0.2038
C -3.0290 2.7626 0.5062
H -3.7417 1.3381 -0.8409
C -0.4184 -0.3620 0.1645

Structure: C#CC/C=C\C=C\c1cccs1

20
C7H9NO2S
H 0.4871 0.7238 -2.5540
O -0.6414 -0.9845 3.4672
H 1.8542 -0.8759 -1.1375
C -0.2358 0.3023 1.6175
N -0.6335 -0.9451 2.2442
H -0.6078 -0.5667 -3.0222
H -1.1526 -1.0629 -0.6954
H 0.8066 -2.1802 -1.7071
C 0.2576 1.8353 0.0050
H 1.0564 -1.9487 0.0219
H -1.2511 0.8953 -2.2714
O -0.9434 -1.8813 1.5187
H 0.4339 2.3212 -0.9389
C 0.0177 1.3906 2.4056
C 0.9389 -1.4308 -0.9270
H -0.0331 1.4342 3.4786
C -0.1014 0.5298 0.2074
C -0.4197 0.1914 -2.2633
C -0.2581 -0.4781 -0.9041
S 0.4254 2.7304 1.4549

Structure: CC(C)c1cscc1[N+](=O)[O-]

24
C8H11NO3Si
H 0.6299 3.2298 1.0143
C 0.4924 -2.3292 1.5068
N 1.2548 3.3984 -1.5571
O -0.2175 -2.8536 -0.7357
H 0.1844 1.3102 -2.7880
C -0.7044 0.3048 -1.1137
O -0.8378 -2.1147 1.8541
Si -1.8760 -1.0783 1.0887
H -2.7064 -0.5449 2.1852
O 1.9114 -3.2449 -0.1361
H 1.2649 4.2721 -1.0590
C 0.4938 2.3969 -0.9615
C 0.6512 -2.8365 0.0940
C 0.0041 1.3308 -1.7206
C -0.9547 0.2994 0.2653
C -0.4582 1.3790 1.0093
H -2.7310 -1.7781 0.1171
H 1.9510 -3.5146 -1.0620
H 1.0816 3.5300 -2.5391
C 0.2561 2.4089 0.4155
H -1.0656 -0.5136 -1.7230
H 1.0900 -1.4142 1.5807
H -0.6388 1.4236 2.0771
H 0.9249 -3.0612 2.1877

Structure: Nc1ccc([SiH2]OCC(=O)O)cc1

21
C8H10N2O
C -0.2224 1.0330 0.0687
H -1.0103 1.6316 -0.3537
N 0.7846 -1.1358 0.2923
C -0.1672 -0.3374 -0.1883
H -0.9006 -2.0079 -1.0422
C -2.9566 -1.5669 -2.4235
H -4.0144 -1.3301 -2.3654
N -1.0989 -1.0238 -0.9751
H 3.0722 2.3367 2.0651
H -2.6518 -1.5030 -3.4671
C 0.7694 1.5686 0.8746
C 2.8479 1.2981 2.3011
C 1.7754 0.7607 1.3999
H 2.5395 1.2551 3.3461
H 2.4841 -1.2670 1.4301
C -2.1929 -0.5315 -1.6345
H 3.7659 0.7211 2.2038
H -2.7856 -2.5813 -2.0703
C 1.7244 -0.5871 1.0626
H 0.7613 2.6289 1.0919
O -2.5238 0.6381 -1.6160

Structure: CC(=O)Nc1ccc(C)cn1